Elephant cut from silicon, H68Si89, heated, 1.5 ps at each temperature, computed:

| temperature (K) | bonds left from before heating | pieces | outcome |
| --- | --- | --- | --- |
| 300 | 100% | 1 | holds its shape |
| 700 | 100% | 1 | holds its shape |
| 1100 | 100% | 1 | holds its shape |
| 1600 | 100% | 1 | holds its shape |
| 2200 | 100% | 1 | holds its shape |

Spider cut from germanium, Ge46H50, heated, 1.5 ps at each temperature:

| temperature (K) | bonds left from before heating | pieces | outcome |
| --- | --- | --- | --- |
| 300 | 100% | 1 | holds its shape |
| 700 | 100% | 1 | holds its shape |
| 1100 | 100% | 1 | holds its shape |
| 1600 | 100% | 1 | holds its shape |
| 2200 | 83% | 9 | breaks up |

Pieces at the end of 2200 K: Ge46H39, 3 H2 (hydrogen) and 5 H

Wagon cut from copper, Cu62:

Root-mean-square spreads of the atoms along three axes (Å): as cut 4.2 × 3.6 × 1.8, relaxed 3.0 × 2.3 × 2.1

Energy released: 26.0 eV, error not measured